# Electron affinities of radicals (computed, isolated molecules, 298.15 K, machine-learned potential, ±0.5 kcal/mol)

| radical | anion | electron affinity (kcal/mol) |
| --- | --- | --- |
| CSC(=O)[CH]C1CC1 | CSC(=O)[CH-]C1CC1 | 42.1 |